Conformers, computed (isolated molecules, atoms numbered as in the SMILES, hydrogens last, from a machine-learned potential, ±0.4 kJ/mol)

C#C[C@@H]1CN[C@]2(N)CN[C@@H](N)C[C@@]2(C(F)F)C1

{"conformer": "1", "shape": "N5-C6-N7-H23 -43°; N9-C10-N11-H29 -69°; C12-C13-C14-F15 64°; C2 on C3 axial; N7 on C6 axial; C8 on C6 equatorial; C12 on C13 equatorial; C14 on C13 axial; N5 on C6 equatorial; N7 on C6 axial; N11 on C10 equatorial; C14 on C13 axial; C17 on C13 equatorial; hydrogen bond N7-H···N9 2.23 Å", "relative_energy_kj_per_mol": 0.0}
{"conformer": "2", "shape": "N5-C6-N7-H23 -42°; N9-C10-N11-H29 68°; C12-C13-C14-F15 61°; C2 on C3 axial; N7 on C6 axial; C8 on C6 equatorial; C12 on C13 equatorial; C14 on C13 axial; N5 on C6 equatorial; N7 on C6 axial; N11 on C10 equatorial; C14 on C13 axial; C17 on C13 equatorial; hydrogen bond N7-H···N9 2.24 Å", "relative_energy_kj_per_mol": 1.1}
{"conformer": "3", "shape": "N5-C6-N7-H23 -153°; N9-C10-N11-H29 68°; C12-C13-C14-F15 -60°; hydrogen bond N7-H···N9 2.26 Å", "relative_energy_kj_per_mol": 12.9}
{"conformer": "4", "shape": "N5-C6-N7-H23 -38°; N9-C10-N11-H29 -70°; C12-C13-C14-F15 -23°; C2 on C3 axial; N7 on C6 axial; C8 on C6 equatorial; C12 on C13 equatorial; C14 on C13 axial; N5 on C6 equatorial; N7 on C6 axial; N11 on C10 equatorial; C14 on C13 axial; C17 on C13 equatorial; hydrogen bond N7-H···N9 2.17 Å", "relative_energy_kj_per_mol": 13.4}
{"conformer": "5", "shape": "N5-C6-N7-H23 -157°; N9-C10-N11-H29 -65°; C12-C13-C14-F15 61°; C2 on C3 axial; N7 on C6 axial; C8 on C6 equatorial; C12 on C13 equatorial; C14 on C13 axial; N5 on C6 equatorial; N7 on C6 axial; N11 on C10 equatorial; C14 on C13 axial; C17 on C13 equatorial; hydrogen bond N7-H···N9 2.24 Å", "relative_energy_kj_per_mol": 13.9}

C#C[C@@H]1CN[C@]2(N)CN[C@H](N)C[C@@]2(C(F)F)C1

{"conformer": "1", "shape": "N5-C6-N7-H23 -156°; N9-C10-N11-H29 61°; C12-C13-C14-F15 -68°; C2 on C3 axial; N7 on C6 axial; C8 on C6 equatorial; C12 on C13 equatorial; C14 on C13 axial; N5 on C6 equatorial; N7 on C6 axial; N11 on C10 axial; C14 on C13 axial; C17 on C13 equatorial; hydrogen bond N7-H···N9 2.21 Å", "relative_energy_kj_per_mol": 0.0}
{"conformer": "2", "shape": "N5-C6-N7-H23 177°; N9-C10-N11-H29 -71°; C12-C13-C14-F15 -58°", "relative_energy_kj_per_mol": 7.1}
{"conformer": "3", "shape": "N5-C6-N7-H23 69°; N9-C10-N11-H29 -69°; C12-C13-C14-F15 -57°", "relative_energy_kj_per_mol": 8.9}
{"conformer": "4", "shape": "N5-C6-N7-H23 -39°; N9-C10-N11-H29 -79°; C12-C13-C14-F15 -78°; hydrogen bond N7-H···N9 2.26 Å", "relative_energy_kj_per_mol": 9.0}
{"conformer": "5", "shape": "N5-C6-N7-H23 -39°; N9-C10-N11-H29 60°; C12-C13-C14-F15 -76°; hydrogen bond N7-H···N9 2.25 Å", "relative_energy_kj_per_mol": 9.8}

C#C[C@@H]1CN[C@@H]2[C@@H](F)CC[C@@]2(C(C)(C)C)NC1

{"conformer": "1", "shape": "C10-C11-C12-C13 -58°", "relative_energy_kj_per_mol": 0.0}
{"conformer": "2", "shape": "C10-C11-C12-C13 -54°", "relative_energy_kj_per_mol": 4.0}
{"conformer": "3", "shape": "C10-C11-C12-C13 -46°", "relative_energy_kj_per_mol": 4.8}
{"conformer": "4", "shape": "C10-C11-C12-C13 -50°", "relative_energy_kj_per_mol": 5.0}
{"conformer": "5", "shape": "C10-C11-C12-C13 -44°", "relative_energy_kj_per_mol": 16.2}

C#C[C@@H]1CN[C@@H]2[C@@H](F)CC[C@]2(C(C)(C)C)NC1

{"conformer": "1", "shape": "C10-C11-C12-C13 -179°", "relative_energy_kj_per_mol": 0.0}
{"conformer": "2", "shape": "C10-C11-C12-C13 -70°", "relative_energy_kj_per_mol": 0.6}
{"conformer": "3", "shape": "C10-C11-C12-C13 180°", "relative_energy_kj_per_mol": 9.6}
{"conformer": "4", "shape": "C10-C11-C12-C13 45°", "relative_energy_kj_per_mol": 12.5}
{"conformer": "5", "shape": "C10-C11-C12-C13 -60°", "relative_energy_kj_per_mol": 18.1}

C#C[C@@H]1CN[C@@H]2[C@H](F)CC[C@]2(C(C)(C)C)NC1

{"conformer": "1", "shape": "C10-C11-C12-C13 -57°", "relative_energy_kj_per_mol": 0.0}
{"conformer": "2", "shape": "C10-C11-C12-C13 -176°", "relative_energy_kj_per_mol": 10.6}
{"conformer": "3", "shape": "C10-C11-C12-C13 -178°", "relative_energy_kj_per_mol": 11.9}
{"conformer": "4", "shape": "C10-C11-C12-C13 47°", "relative_energy_kj_per_mol": 15.8}

C#C[C@@H]1CN[C@@H]2C[C@@H](NO)CCN[C@H]2C1

{"conformer": "1", "shape": "C7-C8-N9-O10 -160°; C8-N9-O10-H26 -127°; C2 on C3 axial; C7 on C6 equatorial; N13 on C14 equatorial", "relative_energy_kj_per_mol": 0.0}
{"conformer": "2", "shape": "C7-C8-N9-O10 -67°; C8-N9-O10-H26 125°", "relative_energy_kj_per_mol": 2.7}
{"conformer": "3", "shape": "C7-C8-N9-O10 -51°; C8-N9-O10-H26 -122°; C2 on C3 axial; C7 on C6 equatorial; N13 on C14 equatorial", "relative_energy_kj_per_mol": 3.6}
{"conformer": "4", "shape": "C7-C8-N9-O10 -74°; C8-N9-O10-H26 126°", "relative_energy_kj_per_mol": 3.7}
{"conformer": "5", "shape": "C7-C8-N9-O10 59°; C8-N9-O10-H26 123°", "relative_energy_kj_per_mol": 3.9}